Reaction enthalpies from bond strengths (calculated, isolated molecules, 298.15 K, bond dissociation enthalpies in kJ/mol, ±2 kJ/mol)

CCCNCC(C)C + water, O → CC(C)CNCO + ethane, CC
Broken: C-C in CCCNCC(C)C 337.9, O-H in water, O 496.4
Formed: C-O in CC(C)CNCO 380.6, C-H in ethane, CC 422.8
ΔH = 834.3 - 803.4 = 30.9 kJ/mol